Conformers of CP(C)[C@@H]1C[C@@H]1/C=C\Cc1ccccc1 (computed, gas phase, atoms numbered as in the SMILES, hydrogens last, from a machine-learned potential, ±0.4 kJ/mol)

{"conformer": "1", "shape": "C1-P2-C4-C5 159°; C5-C6-C7-C8 154°; C7-C8-C9-C10 100°; C8-C9-C10-C11 -63°", "relative_energy_kj_per_mol": 0.00}
{"conformer": "2", "shape": "C1-P2-C4-C5 158°; C5-C6-C7-C8 151°; C7-C8-C9-C10 -109°; C8-C9-C10-C11 -132°", "relative_energy_kj_per_mol": 2.21}
{"conformer": "3", "shape": "C1-P2-C4-C5 162°; C5-C6-C7-C8 158°; C7-C8-C9-C10 113°; C8-C9-C10-C11 -19°", "relative_energy_kj_per_mol": 3.12}